Calculated positions (Å), a relaxed molecule. Atoms in the order of the SMILES, hydrogens last

Positions:
O1 0.523 2.311 0.121
C2 0.717 1.161 -0.238
C3 -0.027 0.020 0.356
C4 -0.877 0.223 1.362
C5 -1.666 -0.872 2.017
O6 -1.425 -0.897 3.399
C7 -3.150 -0.666 1.772
O8 -3.935 -0.439 2.657
O9 -3.481 -0.765 0.482
C10 1.708 0.863 -1.280
C11 2.087 -0.343 -1.828
C12 3.089 -0.198 -2.816
C13 3.447 1.113 -2.993
S14 2.581 2.170 -1.974
H15 0.135 -0.975 -0.035
H16 -1.011 1.226 1.754
H17 -1.392 -1.834 1.574
H18 -2.264 -0.683 3.828
H19 -4.432 -0.608 0.420
H20 1.670 -1.292 -1.534
H21 3.521 -1.017 -3.368
H22 4.182 1.506 -3.677

Bonds of each atom but hydrogen, with their lengths:
O1: C2 1.220
C2: O1 1.220, C3 1.486, C10 1.469
C3: C2 1.486, C4 1.333, H15 1.081
C4: C3 1.333, C5 1.500, H16 1.085
C5: C4 1.500, O6 1.403, C7 1.518, H17 1.094
O6: C5 1.403, H18 0.966
C7: C5 1.518, O8 1.205, O9 1.335
O8: C7 1.205
O9: C7 1.335, H19 0.966
C10: C2 1.469, C11 1.378, S14 1.718
C11: C10 1.378, C12 1.415, H20 1.077
C12: C11 1.415, C13 1.370, H21 1.078
C13: C12 1.370, S14 1.705, H22 1.078
S14: C10 1.718, C13 1.705

Double bonds: O1=C2, C3=C4, C7=O8
Aromatic bonds: C10:C11, C10:S14, C11:C12, C12:C13, C13:S14

SMILES: O=C(/C=C/[C@@H](O)C(=O)O)c1cccs1